Electron affinities of radicals (computed, isolated molecules, 298.15 K, ±2 kJ/mol)

radical	anion	electron affinity (kJ/mol)
FC(F)(F)C1CCCC(C2CC2)[N]1	FC(F)(F)C1CCCC(C2CC2)[N-]1	146.2
[CH2]S(=O)(=O)c1c(OCC)cnc(C)c1F	[CH2-]S(=O)(=O)c1c(OCC)cnc(C)c1F	261.9